## Reaction enthalpies from bond strengths (calculated, gas phase, 298.15 K, bond dissociation enthalpies in kJ/mol, ±3 kJ/mol)

CC(=O)Oc1nc2ccc(CN)cc2[nH]1 + hydrogen chloride, Cl -> CC(=O)Oc1nc2ccc(CN)c(Cl)c2[nH]1 + hydrogen, [H][H]: ΔH 59.0 kJ/mol
  broken: C-H in CC(=O)Oc1nc2ccc(CN)cc2[nH]1 476.1, Cl-H in hydrogen chloride, Cl 431.1
  formed: C-Cl in CC(=O)Oc1nc2ccc(CN)c(Cl)c2[nH]1 412.8, H-H in hydrogen, [H][H] 435.4

CCc1cccc(NCC2CC2)c1 + chlorine, ClCl -> hydrogen chloride, Cl + CCc1cc(NCC2CC2)ccc1Cl: ΔH -125.5 kJ/mol
  broken: H-C in CCc1cccc(NCC2CC2)c1 475.1, Cl-Cl in chlorine, ClCl 242.0
  formed: H-Cl in hydrogen chloride, Cl 431.1, C-Cl in CCc1cc(NCC2CC2)ccc1Cl 411.5

CCC1CCCC(Br)C1 + water, O -> methanol, CO + CC1CCCC(Br)C1: ΔH 59.8 kJ/mol
  broken: C-C in CCC1CCCC(Br)C1 374.0, O-H in water, O 496.4
  formed: C-O in methanol, CO 384.1, C-H in CC1CCCC(Br)C1 426.5